Calculated bond dissociation enthalpies of CC#CCS(N)(=O)=O (gas phase, 298.15 K, ±0.5 kcal/mol)

bond  radicals formed                            bond dissociation enthalpy (kcal/mol)
C-C   [CH3] (methyl radical) + [C]#CCS(N)(=O)=O  127.0
C-C   [C]#CC + [CH2]S(N)(=O)=O                   124.9
N-H   CC#CCS([NH])(=O)=O + [H] (hydrogen atom)   106.8
C-H   [CH2]C#CCS(N)(=O)=O + [H] (hydrogen atom)  91.6
C-H   CC#C[CH]S(N)(=O)=O + [H] (hydrogen atom)   90.5
N-S   CC#CC[S](=O)=O + [NH2] (amino radical)     77.9
C-S   [CH2]C#CC + N[S](=O)=O                     61.5